**Computed reaction enthalpies from bond strengths (gas phase, 298.15 K, bond dissociation enthalpies in kcal/mol, from a machine-learned potential, ±0.5 kcal/mol)**

Fc1nccc(S)n1 + Cl → Fc1nc(S)cc(Cl)n1 + [H][H]
Broken: C-H in Fc1nccc(S)n1 108.6, Cl-H in Cl 103.0
Formed: C-Cl in Fc1nc(S)cc(Cl)n1 93.0, H-H in [H][H] 104.1
ΔH = 211.6 - 197.1 = 14.5 kcal/mol

CCCCCCCCl + OO → O + CCCC(O)CCCCl
Broken: H-C in CCCCCCCCl 98.7, O-O in OO 50.1
Formed: H-O in O 118.6, C-O in CCCC(O)CCCCl 95.0
ΔH = 148.8 - 213.6 = -64.8 kcal/mol

C=CCC(C)CC#N + CCl → CCC#N + C=CCC(C)Cl
Broken: C-C in C=CCC(C)CC#N 83.8, C-Cl in CCl 83.6
Formed: C-C in CCC#N 83.7, C-Cl in C=CCC(C)Cl 85.6
ΔH = 167.4 - 169.3 = -1.9 kcal/mol

NCC#CCS + N → NN + CC#CCS
Broken: N-C in NCC#CCS 73.3, N-H in N 107.2
Formed: N-N in NN 65.4, C-H in CC#CCS 90.8
ΔH = 180.5 - 156.2 = 24.3 kcal/mol